## Proton affinities, computed (gas phase, 298.15 K, from a machine-learned potential, ±1.9 kJ/mol)

### CC(=O)C(C)OO

ion formed: atom | proton affinity (kJ/mol)
CC(=[OH+])C(C)OO: O | 813.4

### CC(=O)CC(C)OO

CC(=[OH+])CC(C)OO: O | 861.4